Enthalpies of isomers, calculated (gas phase, 298.15 K, from a machine-learned potential, ±1.3 kJ/mol):

C3H5N3OS

isomer: relative enthalpy (kJ/mol)
N#CCNC(=O)NS: 0.0
COc1nnc(S)[nH]1: 79.9
OCCc1nnns1: 124.4
SCOc1c[nH]nn1: 137.2
[N-]=[N+]=NCC(=O)CS: 186.6

C15H19FSi

C[Si](C)(C)[C@H]1C=C[C@H](c2ccc(F)cc2)C=C1: 0.0
C[Si](C)(C)[C@H]1C=C[C@@H](c2ccc(F)cc2)C=C1: 2.3